Calculated proton affinities of FCOc1cccc(S)c1 (isolated molecules, 298.15 K, from a machine-learned potential, ±2 kJ/mol)

ion formed	atom	proton affinity (kJ/mol)
FCOc1cccc([SH2+])c1	S	788
FC[OH+]c1cccc(S)c1	O	747